Enthalpies of isomers (calculated, gas phase, 298.15 K, from a machine-learned potential, ±0.5 kcal/mol)

**C6H10O4S**

| isomer | enthalpy above the lowest of these (kcal/mol) |
| --- | --- |
| CC(C)C(=O)C(=O)S(C)(=O)=O | 8.8 |
| CCC(=O)CC(=O)S(C)(=O)=O | 0.0 |

**C7H18O2SSi**

| isomer | enthalpy above the lowest of these (kcal/mol) |
| --- | --- |
| COC(CS)(OC)[Si](C)(C)C | 6.8 |
| COC(S)(C[Si](C)(C)C)OC | 0.0 |

**C10H20**

| isomer | enthalpy above the lowest of these (kcal/mol) |
| --- | --- |
| C=CCCCCC(C)(C)C | 18.8 |
| CC(C)(C)CCC1CCC1 | 22.4 |
| CC(C)(C)CCCC1CC1 | 24.7 |
| CCCCC1CCCCC1 | 1.5 |
| CC(C)CC1CCCCC1 | 0.0 |

**C5H9ClN2O2**

| isomer | enthalpy above the lowest of these (kcal/mol) |
| --- | --- |
| O=[N+]([O-])N[C@@H]1CCC[C@@H]1Cl | 31.2 |
| NCCC(=O)O/N=C/CCl | 0.0 |

**C9H13N5O3S**

| isomer | enthalpy above the lowest of these (kcal/mol) |
| --- | --- |
| C=Cc1nc(/C(S)=N/O)c(O[C@@H](C)N)nc1NO | 0.0 |
| C=Cc1nc(/C(S)=N\O)c(O[C@@H](C)N)nc1NO | 5.6 |

**C15H26S3**

| isomer | enthalpy above the lowest of these (kcal/mol) |
| --- | --- |
| C1CCCC(SC[C@@]23CCCC[C@H]2SCS3)CC1 | 0.0 |
| C1CCCC(SC[C@@]23CCCC[C@@H]2SCS3)CC1 | 2.5 |